Electron affinities of radicals, computed (gas phase, 298.15 K, from a machine-learned potential, ±0.019 eV)

radical: anion | electron affinity (eV)
COCC(Cl)C[NH]: COCC(Cl)C[NH-] | 1.322
CP(C)CC(Cl)C[NH]: CP(C)CC(Cl)C[NH-] | 1.427
CS(=O)[C](Cl)CO: CS(=O)[C-](Cl)CO | 2.215
[CH2]S(=O)C(Cl)CO: [CH2-]S(=O)C(Cl)CO | 2.391
CS(=O)C(Cl)C[O]: CS(=O)C(Cl)C[O-] | 2.883